# Bond dissociation enthalpy by substituent (calculated, gas phase, 298.15 K, ±0.5 kcal/mol)

{"substituent": "propynyl", "molecule": "CC#CC(N)(C#N)CC(F)(F)F", "product": "CC#C[C](N)C#N + [CH2]C(F)(F)F", "bond_dissociation_enthalpy_kcal_per_mol": 63.4}
{"substituent": "dihydroxyboryl", "molecule": "N#CC(N)(CC(F)(F)F)B(O)O", "product": "N#C[C](N)B(O)O + [CH2]C(F)(F)F", "bond_dissociation_enthalpy_kcal_per_mol": 63.6}
{"substituent": "trimethylsilyl", "molecule": "C[Si](C)(C)C(N)(C#N)CC(F)(F)F", "product": "C[Si](C)(C)[C](N)C#N + [CH2]C(F)(F)F", "bond_dissociation_enthalpy_kcal_per_mol": 69.4}
{"substituent": "difluoromethyl", "molecule": "N#CC(N)(CC(F)(F)F)C(F)F", "product": "N#C[C](N)C(F)F + [CH2]C(F)(F)F", "bond_dissociation_enthalpy_kcal_per_mol": 73.7}
{"substituent": "H", "molecule": "N#CC(N)CC(F)(F)F", "product": "N#C[CH]N + [CH2]C(F)(F)F", "bond_dissociation_enthalpy_kcal_per_mol": 73.7}
{"substituent": "hydroxy", "molecule": "N#CC(N)(O)CC(F)(F)F", "product": "N#C[C](N)O + [CH2]C(F)(F)F", "bond_dissociation_enthalpy_kcal_per_mol": 75.8}
{"substituent": "bromo", "molecule": "N#CC(N)(Br)CC(F)(F)F", "product": "N#C[C](N)Br + [CH2]C(F)(F)F", "bond_dissociation_enthalpy_kcal_per_mol": 75.8}

{"substituent": "carboxy", "molecule": "CC(=O)Oc1cccc(OCC(=O)O)c1", "product": "CC(=O)Oc1cccc([O])c1 + [CH2]C(=O)O", "bond_dissociation_enthalpy_kcal_per_mol": 59.7}
{"substituent": "mercapto", "molecule": "CC(=O)Oc1cccc(OCS)c1", "product": "CC(=O)Oc1cccc([O])c1 + [CH2]S", "bond_dissociation_enthalpy_kcal_per_mol": 60.5}
{"substituent": "carbamoyl", "molecule": "CC(=O)Oc1cccc(OCC(N)=O)c1", "product": "CC(=O)Oc1cccc([O])c1 + [CH2]C(N)=O", "bond_dissociation_enthalpy_kcal_per_mol": 64.1}
{"substituent": "bromo", "molecule": "CC(=O)Oc1cccc(OCBr)c1", "product": "CC(=O)Oc1cccc([O])c1 + [CH2]Br", "bond_dissociation_enthalpy_kcal_per_mol": 66.7}
{"substituent": "methyl", "molecule": "CCOc1cccc(OC(C)=O)c1", "product": "[CH2]C + CC(=O)Oc1cccc([O])c1", "bond_dissociation_enthalpy_kcal_per_mol": 67.7}
{"substituent": "isopropyl", "molecule": "CC(=O)Oc1cccc(OCC(C)C)c1", "product": "CC(=O)Oc1cccc([O])c1 + [CH2]C(C)C", "bond_dissociation_enthalpy_kcal_per_mol": 68.4}
{"substituent": "tert-butyl", "molecule": "CC(=O)Oc1cccc(OCC(C)(C)C)c1", "product": "CC(=O)Oc1cccc([O])c1 + [CH2]C(C)(C)C", "bond_dissociation_enthalpy_kcal_per_mol": 69.1}
{"substituent": "hydroxy", "molecule": "CC(=O)Oc1cccc(OCO)c1", "product": "CC(=O)Oc1cccc([O])c1 + [CH2]O", "bond_dissociation_enthalpy_kcal_per_mol": 70.2}

{"substituent": "vinyl", "molecule": "C=CCC(C)=O", "product": "[CH2]C=C + C[C]=O", "bond_dissociation_enthalpy_kcal_per_mol": 68.3}
{"substituent": "4-pyridyl", "molecule": "CC(=O)Cc1ccncc1", "product": "C[C]=O + [CH2]c1ccncc1", "bond_dissociation_enthalpy_kcal_per_mol": 71.6}
{"substituent": "acetyl", "molecule": "acetylacetone (CC(=O)CC(C)=O)", "product": "C[C]=O + [CH2]C(C)=O", "bond_dissociation_enthalpy_kcal_per_mol": 77.2}
{"substituent": "acetamido", "molecule": "CC(=O)CNC(C)=O", "product": "C[C]=O + [CH2]NC(C)=O", "bond_dissociation_enthalpy_kcal_per_mol": 78.7}
{"substituent": "cyclopropyl", "molecule": "(2-oxopropyl)cyclopropane (CC(=O)CC1CC1)", "product": "C[C]=O + [CH2]C1CC1", "bond_dissociation_enthalpy_kcal_per_mol": 80.3}
{"substituent": "silyl", "molecule": "CC(=O)C[SiH3]", "product": "C[C]=O + [CH2][SiH3]", "bond_dissociation_enthalpy_kcal_per_mol": 82.5}
{"substituent": "methyl", "molecule": "2-butanone (CCC(C)=O)", "product": "[CH2]C + C[C]=O", "bond_dissociation_enthalpy_kcal_per_mol": 83.4}
{"substituent": "dihydroxyboryl", "molecule": "CC(=O)CB(O)O", "product": "C[C]=O + [CH2]B(O)O", "bond_dissociation_enthalpy_kcal_per_mol": 84.4}